# Vibrations (computed, gas phase, harmonic)

## CCOc1cccc(O)c1/C=N/O, C9H11NO3

Harmonic vibrations (cm^-1): 57, 90, 116, 120, 144, 200, 208, 241, 258, 320, 344, 357, 379, 413, 427, 530, 539, 556, 632, 664, 711, 743, 757, 796, 840, 868, 869, 922, 980, 986, 998, 1051, 1096, 1121, 1155, 1190, 1192, 1217, 1277, 1292, 1311, 1320, 1361, 1402, 1420, 1441, 1457, 1494, 1508, 1510, 1528, 1545, 1630, 1669, 1676, 3022, 3053, 3067, 3134, 3140, 3170, 3191, 3218, 3235, 3490, 3841
Zero-point energy: 120.8 kcal/mol
Entropy at 298.15 K (vibrations below 60 cm^-1 counted as 60): 457.7 J/(mol K)
Rotational constants (GHz): 0.934, 0.639, 0.381

## CCOc1cccc(O)c1/C=N\O, C9H11NO3

Harmonic vibrations (cm^-1): 55, 83, 111, 120, 145, 226, 235, 256, 273, 310, 337, 371, 451, 472, 488, 530, 568, 600, 626, 657, 705, 730, 779, 795, 840, 848, 871, 894, 920, 934, 982, 1039, 1096, 1119, 1154, 1190, 1190, 1196, 1271, 1309, 1311, 1330, 1350, 1376, 1400, 1410, 1436, 1494, 1508, 1510, 1519, 1537, 1634, 1661, 1696, 3021, 3053, 3066, 3134, 3141, 3188, 3192, 3218, 3234, 3601, 3841
Zero-point energy: 121.0 kcal/mol
Entropy at 298.15 K (vibrations below 60 cm^-1 counted as 60): 452.5 J/(mol K)
Rotational constants (GHz): 1.122, 0.614, 0.411